**Conformers, calculated (gas phase, atoms numbered as in the SMILES, hydrogens last, ±0.4 kJ/mol)**

C=C(/C=C\[N+](=O)[O-])CC(C)=O

conformer	shape	relative energy (kJ/mol)
1	C1-C2-C3-C4 -176°; C3-C4-N5-O6 31°; C1-C2-C8-C9 -124°; C2-C8-C9-C10 -170°	0.0
2	C1-C2-C3-C4 -105°; C3-C4-N5-O6 -10°; C1-C2-C8-C9 -118°; C2-C8-C9-C10 175°	4.5
3	C1-C2-C3-C4 -67°; C3-C4-N5-O6 148°; C1-C2-C8-C9 118°; C2-C8-C9-C10 -90°	7.2

CO/C(CCCO)=N/CNC(C)=O

conformer	shape	relative energy (kJ/mol)
1	C1-O2-C3-C4 177°; O2-C3-C4-C5 -107°; C3-C4-C5-C6 48°; C4-C5-C6-O7 -168°; C5-C6-O7-H23 68°; hydrogen bond O7-H···O13 2.11 Å	0.0
2	C1-O2-C3-C4 -178°; O2-C3-C4-C5 96°; C3-C4-C5-C6 -179°; C4-C5-C6-O7 64°; C5-C6-O7-H23 -176°	8.9
3	C1-O2-C3-C4 -179°; O2-C3-C4-C5 92°; C3-C4-C5-C6 -74°; C4-C5-C6-O7 70°; C5-C6-O7-H23 -68°	10.0
4	C1-O2-C3-C4 -178°; O2-C3-C4-C5 105°; C3-C4-C5-C6 -52°; C4-C5-C6-O7 77°; C5-C6-O7-H23 -164°; hydrogen bond N10-H···O7 2.13 Å	12.1
5	C1-O2-C3-C4 174°; O2-C3-C4-C5 -107°; C3-C4-C5-C6 52°; C4-C5-C6-O7 -66°; C5-C6-O7-H23 -39°	12.3

CO/C(CCCO)=N\CNC(C)=O

conformer	shape	relative energy (kJ/mol)
1	C1-O2-C3-C4 10°; O2-C3-C4-C5 86°; C3-C4-C5-C6 50°; C4-C5-C6-O7 50°; C5-C6-O7-H23 -75°; hydrogen bond O7-H···N8 2.10 Å	0.0
2	C1-O2-C3-C4 -2°; O2-C3-C4-C5 177°; C3-C4-C5-C6 178°; C4-C5-C6-O7 60°; C5-C6-O7-H23 177°	7.9
3	C1-O2-C3-C4 -6°; O2-C3-C4-C5 -86°; C3-C4-C5-C6 -81°; C4-C5-C6-O7 66°; C5-C6-O7-H23 -61°; hydrogen bond O7-H···N8 2.02 Å	10.9
4	C1-O2-C3-C4 -19°; O2-C3-C4-C5 -78°; C3-C4-C5-C6 172°; C4-C5-C6-O7 -64°; C5-C6-O7-H23 -78°	12.9

ON[C@H]1CS[C@H]2CCS[C@H]2[C@@H]1S

conformer	shape	relative energy (kJ/mol)
1	H13-O1-N2-C3 126°; O1-N2-C3-C4 56°; C10-C11-S12-H25 173°; N2 on C3 axial; C7 on C6 equatorial; S9 on C10 axial; S12 on C11 axial	0.0
2	H13-O1-N2-C3 123°; O1-N2-C3-C4 54°; C10-C11-S12-H25 48°; N2 on C3 equatorial; C7 on C6 axial; S9 on C10 equatorial; S12 on C11 equatorial	1.2
3	H13-O1-N2-C3 123°; O1-N2-C3-C4 58°; C10-C11-S12-H25 63°	6.5
4	H13-O1-N2-C3 97°; O1-N2-C3-C4 147°; C10-C11-S12-H25 -72°; N2 on C3 equatorial; C7 on C6 axial; S9 on C10 equatorial; S12 on C11 equatorial	7.5
5	H13-O1-N2-C3 130°; O1-N2-C3-C4 -75°; C10-C11-S12-H25 161°	7.7

ON[C@H]1CS[C@H]2CCS[C@@H]2[C@H]1S

conformer	shape	relative energy (kJ/mol)
1	H13-O1-N2-C3 -125°; O1-N2-C3-C4 68°; C10-C11-S12-H25 -173°; N2 on C3 axial; C7 on C6 equatorial; S9 on C10 equatorial; S12 on C11 equatorial	0.0
2	H13-O1-N2-C3 -120°; O1-N2-C3-C4 -175°; C10-C11-S12-H25 74°; N2 on C3 axial; C7 on C6 equatorial; S9 on C10 equatorial; S12 on C11 equatorial	8.2
3	H13-O1-N2-C3 109°; O1-N2-C3-C4 171°; C10-C11-S12-H25 -55°	11.7
4	H13-O1-N2-C3 123°; O1-N2-C3-C4 58°; C10-C11-S12-H25 -164°	12.1
5	H13-O1-N2-C3 45°; O1-N2-C3-C4 -65°; C10-C11-S12-H25 81°; N2 on C3 axial; C7 on C6 equatorial; S9 on C10 equatorial; S12 on C11 equatorial	15.2

ON[C@H]1CS[C@H]2CCS[C@@H]2[C@@H]1S

conformer	shape	relative energy (kJ/mol)
1	H13-O1-N2-C3 -123°; O1-N2-C3-C4 -173°; C10-C11-S12-H25 52°; N2 on C3 axial; C7 on C6 equatorial; S9 on C10 equatorial; S12 on C11 axial	0.0
2	H13-O1-N2-C3 125°; O1-N2-C3-C4 63°; C10-C11-S12-H25 -164°; N2 on C3 axial; C7 on C6 equatorial; S9 on C10 equatorial; S12 on C11 axial	5.3
3	H13-O1-N2-C3 -123°; O1-N2-C3-C4 -171°; C10-C11-S12-H25 -66°; N2 on C3 axial; C7 on C6 equatorial; S9 on C10 equatorial; S12 on C11 axial	8.6
4	H13-O1-N2-C3 -123°; O1-N2-C3-C4 64°; C10-C11-S12-H25 -159°; N2 on C3 axial; C7 on C6 equatorial; S9 on C10 equatorial; S12 on C11 axial	11.9
5	H13-O1-N2-C3 -129°; O1-N2-C3-C4 76°; C10-C11-S12-H25 63°	15.2